Computed reaction thermochemistry (isolated molecules, 298.15 K, from a machine-learned potential, ±3 kJ/mol):

reaction: ΔH (kJ/mol), Gibbs energy of reaction (kJ/mol)
O=CCC(=O)C=CCBr + Br (hydrogen bromide) -> O=CCC(=O)CC(Br)CBr: -67.6, -20.9
C=CCOC(=O)NC + Cl (hydrogen chloride) -> CNC(=O)OCCCCl: -69.4, -23.2
C[Si](C)(C)C1CCCNC1OCc1cnsn1 + ClCl (chlorine) -> C[Si](C)(C)C1CCCNC1OCc1nsnc1Cl + Cl (hydrogen chloride): -113.9, -110.7